Enthalpies of isomers (calculated, isolated molecules, 298.15 K):

C2H6BO2P (±0.7 kJ/mol):

isomer: ΔH relative to the lowest isomer listed (kJ/mol)
- OB(O)/C=C/P: 1
- OB(O)/C=C\P: 0

C10H11NO2 (±1 kJ/mol):

- CO[C@@H]1C(=O)N[C@H]1c1ccccc1: 0
- CO[C@@H]1C(=O)N[C@@H]1c1ccccc1: 4

C9H15NO (±0.9 kJ/mol):

- NCCC(=O)/C=C/CC1CC1: 0
- NCCC(=O)/C=C\CC1CC1: 9

C7H12O2 (±0.8 kJ/mol):

- CC/C=C/CCC(=O)O: 0
- CC/C=C\CCC(=O)O: 2

C12H21NS (±3 kJ/mol):

- C1CC[C@@H]2C[C@@H]3SCNC[C@H]3C[C@H]2C1: 0
- C1CC[C@@]23SCC[C@@H]2CCC[C@@H]3NC1: 41
- C1CC(C[C@@H]2CN[C@H]3CCS[C@H]3C2)C1: 123
- C1CC[C@@]23CCSC[C@H]2NCC[C@H]3C1: 22

C13H9N3O2 (±3 kJ/mol):

- N#Cc1cc(/C=N/O)cc2cccc(/C=N/O)c12: 352
- N#Cc1ccc(-c2ccnc(CC(=O)O)n2)cc1: 0
- CC#Cc1ccnc(-c2ccc([N+](=O)[O-])cc2)n1: 441
- C#CCc1nccc(-c2ccc([N+](=O)[O-])cc2)n1: 466
- COC(=O)c1ccc2ccc3cnncc3c2n1: 93
- O=C(Nc1ccccc1)c1cccc2nnoc12: 145
- O=C(Oc1ccccc1)n1nc2ccccc2n1: 147
- O=C(Oc1nccc2[nH]ccc12)c1cccnc1: 33